Computed conformers (gas phase, atoms numbered as in the SMILES, hydrogens last, ±0.004 eV)

**N#CCOC(=N)Cc1ccco1**

conformer,shape,energy above the lowest (eV)
1,C2-C3-O4-C5 76°; C3-O4-C5-N6 3°; O4-C5-C7-C8 -168°; C5-C7-C8-C9 -102°,0.000
2,C2-C3-O4-C5 -180°; C3-O4-C5-N6 0°; O4-C5-C7-C8 172°; C5-C7-C8-C9 101°,0.001
3,C2-C3-O4-C5 76°; C3-O4-C5-N6 2°; O4-C5-C7-C8 175°; C5-C7-C8-C9 101°,0.011
4,C2-C3-O4-C5 74°; C3-O4-C5-N6 6°; O4-C5-C7-C8 79°; C5-C7-C8-C9 11°,0.058

**CS[C@@H]1N[C@@H](/N=C(/O)c2cc(O)ccc2NN)[C@@H](Br)O1**

conformer,shape,energy above the lowest (eV)
1,C1-S2-C3-N4 49°; N4-C5-N6-C7 -122°; N6-C7-O8-H27 -2°; N6-C7-C9-C10 118°; C10-C11-O12-H29 0°,0.000
2,C1-S2-C3-N4 67°; N4-C5-N6-C7 -112°; N6-C7-O8-H27 3°; N6-C7-C9-C10 -113°; C10-C11-O12-H29 -180°,0.121
3,C1-S2-C3-N4 -66°; N4-C5-N6-C7 -168°; N6-C7-O8-H27 162°; N6-C7-C9-C10 53°; C10-C11-O12-H29 -3°,0.130
4,C1-S2-C3-N4 -77°; N4-C5-N6-C7 -108°; N6-C7-O8-H27 3°; N6-C7-C9-C10 52°; C10-C11-O12-H29 2°,0.160

**CS[C@@H]1N[C@H](/N=C(/O)c2cc(O)ccc2NN)[C@@H](Br)O1**

conformer,shape,energy above the lowest (eV)
1,C1-S2-C3-N4 57°; N4-C5-N6-C7 92°; N6-C7-O8-H27 -1°; N6-C7-C9-C10 105°; C10-C11-O12-H29 179°; hydrogen bond N16-H···N4 2.13 Å,0.000
2,C1-S2-C3-N4 -179°; N4-C5-N6-C7 115°; N6-C7-O8-H27 -1°; N6-C7-C9-C10 121°; C10-C11-O12-H29 1°; hydrogen bond N17-H···N4 2.28 Å,0.021
3,C1-S2-C3-N4 -75°; N4-C5-N6-C7 118°; N6-C7-O8-H27 -3°; N6-C7-C9-C10 118°; C10-C11-O12-H29 -180°,0.051
4,C1-S2-C3-N4 69°; N4-C5-N6-C7 106°; N6-C7-O8-H27 -2°; N6-C7-C9-C10 -47°; C10-C11-O12-H29 5°,0.064
5,C1-S2-C3-N4 56°; N4-C5-N6-C7 90°; N6-C7-O8-H27 -4°; N6-C7-C9-C10 100°; C10-C11-O12-H29 0°,0.069